Deprotonation enthalpies (computed, gas phase, 298.15 K, ±2 kJ/mol):

CSC(Nc1ccc(C(F)(F)F)cc1)C(=O)O

ion formed	atom	deprotonation enthalpy (kJ/mol)
CSC(Nc1ccc(C(F)(F)F)cc1)C(=O)[O-]	O	1349
CSC([N-]c1ccc(C(F)(F)F)cc1)C(=O)O	N	1383
CS[C-](Nc1ccc(C(F)(F)F)cc1)C(=O)O	C	1428

CSNC(C(=O)O)P(C)C

ion formed	atom	deprotonation enthalpy (kJ/mol)
CSNC(C(=O)[O-])P(C)C	O	1391
CSN[C-](C(=O)O)P(C)C	C	1454

CSNC(O)C(=O)O

ion formed	atom	deprotonation enthalpy (kJ/mol)
CSNC(O)C(=O)[O-]	O	1374
CS[N-]C(O)C(=O)O	N	1451
CSN[C-](O)C(=O)O	C	1525

C[Si](C)(C)C(NS)C(=O)O

ion formed	atom	deprotonation enthalpy (kJ/mol)
C[Si](C)(C)C(NS)C(=O)[O-]	O	1397
C[Si](C)(C)C(N[S-])C(=O)O	S	1400
C[Si](C)(C)[C-](NS)C(=O)O	C	1477

C[Si](C)(C)C(N[SiH3])C(=O)O

ion formed	atom	deprotonation enthalpy (kJ/mol)
C[Si](C)(C)C(N[SiH3])C(=O)[O-]	O	1396
C[Si](C)(C)[C-](N[SiH3])C(=O)O	C	1475

C[Si](C)(C)NC(C(=O)O)C(F)F

ion formed	atom	deprotonation enthalpy (kJ/mol)
C[Si](C)(C)NC(C(=O)[O-])C(F)F	O	1384
C[Si](C)(C)N[C-](C(=O)O)C(F)F	C	1459